Distorted molecules: calculated positions (Å) and forces (eV/Å, ±0.009); atoms in the order of the SMILES, hydrogens last

## C=CCCC(=N)OCC

Energy above the relaxed shape: 1.036 eV

atom x y z Fx Fy Fz
C1 -2.412 1.236 0.151 -0.018 -0.002 0.020
C2 -1.716 1.404 -0.971 0.017 0.005 -0.025
C3 -0.269 1.784 -1.018 0.004 0.005 0.014
C4 0.588 0.692 -1.669 0.103 0.003 0.031
C5 0.529 -0.607 -0.916 -0.123 -0.273 -0.035
N6 0.177 -1.751 -1.344 -0.079 0.063 0.124
O7 0.918 -0.433 0.359 -0.565 1.974 0.031
C8 0.762 -1.455 1.272 4.923 -5.192 -4.010
C9 1.345 -1.188 2.561 -0.426 1.482 1.871
H10 -1.955 1.385 1.120 0.007 0.000 0.007
H11 -3.453 0.948 0.129 -0.002 -0.004 0.008
H12 -2.204 1.237 -1.926 -0.006 0.000 -0.006
H13 -0.146 2.702 -1.595 -0.001 -0.009 0.001
H14 0.096 1.976 -0.009 -0.010 -0.004 -0.020
H15 1.628 1.022 -1.703 -0.001 0.013 -0.009
H16 0.260 0.514 -2.693 0.014 -0.013 0.011
H17 -0.087 -1.682 -2.321 0.029 -0.001 0.017
H18 1.549 -2.357 0.747 -1.997 1.825 1.394
H19 -0.117 -2.012 1.186 -1.915 -0.077 0.204
H20 0.668 -0.449 2.984 0.271 0.294 0.842
H21 1.364 -2.055 3.219 -0.139 -0.036 -0.243
H22 2.345 -0.760 2.524 -0.084 -0.054 -0.226

## C=CC(=C=O)CCCl

Energy above the relaxed shape: 2.196 eV

atom x y z Fx Fy Fz
C1 0.793 -0.955 -1.673 0.923 0.708 -4.251
C2 -0.246 -0.146 -1.519 1.253 -2.002 -3.314
C3 -0.809 0.063 -0.298 -4.005 4.088 1.373
C4 -1.869 0.933 -0.366 11.118 -6.888 0.304
O5 -2.827 1.399 -0.315 -11.201 6.091 0.265
C6 -0.333 -0.141 1.070 1.764 -5.839 -3.008
C7 0.820 0.559 1.431 5.050 1.516 1.304
Cl8 1.621 -0.160 3.031 -0.848 0.679 -1.506
H9 1.307 -1.107 -2.678 -1.087 0.017 1.471
H10 1.295 -1.272 -0.867 1.923 -1.319 2.773
H11 -0.760 0.063 -2.456 -0.189 0.719 0.463
H12 0.001 -1.254 1.007 -0.824 1.324 0.664
H13 -1.008 -0.023 1.796 -3.086 0.118 2.446
H14 1.659 0.616 0.713 -0.538 -0.578 0.304
H15 0.619 1.563 1.664 -0.253 1.366 0.710

## C=C=CCc1ccc(OC)cc1

Energy above the relaxed shape: 2.227 eV

atom x y z Fx Fy Fz
C1 -2.771 -4.095 -0.799 -0.350 -0.731 0.180
C2 -1.878 -3.196 -1.125 -6.051 -6.353 2.283
C3 -1.303 -2.195 -1.389 11.479 2.489 -3.170
C4 -1.302 -0.812 -1.530 -1.896 3.323 0.079
C5 -0.453 -0.004 -0.580 0.076 -0.288 0.128
C6 -0.518 -0.232 0.799 0.001 -0.016 0.017
C7 0.249 0.504 1.683 -0.028 -0.013 -0.026
C8 1.113 1.492 1.204 0.016 0.013 0.053
O9 1.824 2.165 2.150 -0.013 -0.026 -0.036
C10 2.707 3.167 1.686 0.005 0.012 0.031
C11 1.200 1.728 -0.162 -0.011 0.031 -0.034
C12 0.413 0.976 -1.038 -0.049 -0.042 -0.092
H13 -2.924 -4.383 0.232 0.089 -0.076 -0.042
H14 -3.376 -4.580 -1.553 0.093 -0.063 0.012
H15 0.019 -2.594 -1.668 -3.022 0.797 0.660
H16 -1.123 -0.461 -2.549 0.031 -0.307 0.021
H17 -2.361 -0.658 -1.318 -0.380 1.277 -0.061
H18 -1.180 -1.000 1.180 0.019 0.007 0.001
H19 0.198 0.333 2.749 0.000 0.000 0.003
H20 2.168 3.950 1.150 -0.001 0.009 0.001
H21 3.173 3.589 2.571 -0.009 -0.009 -0.015
H22 3.475 2.746 1.035 0.009 -0.005 -0.005
H23 1.862 2.482 -0.559 -0.019 -0.019 0.003
H24 0.484 1.171 -2.101 0.013 -0.009 0.011